# Calculated deprotonation enthalpies (isolated molecules, 298.15 K, from a machine-learned potential, ±1.8 kJ/mol)

## CC(C)(S)CCN

ion formed,atom,deprotonation enthalpy (kJ/mol)
CC(C)([S-])CCN,S,1453

## CC(C)(S)CCO

ion formed,atom,deprotonation enthalpy (kJ/mol)
CC(C)([S-])CCO,S,1431
CC(C)(S)CC[O-],O,1547

## CC(C)(S)CCl

ion formed,atom,deprotonation enthalpy (kJ/mol)
CC(C)([S-])CCl,S,1432

## CC(C)(S)CN

ion formed,atom,deprotonation enthalpy (kJ/mol)
CC(C)([S-])CN,S,1455

## CC(C)(S)CO

ion formed,atom,deprotonation enthalpy (kJ/mol)
CC(C)([S-])CO,S,1437
CC(C)(S)C[O-],O,1540

## CC(C)(S)C[N+](=O)[O-]

ion formed,atom,deprotonation enthalpy (kJ/mol)
CC(C)([S-])C[N+](=O)[O-],S,1414
CC(C)(S)[CH-][N+](=O)[O-],C,1450

## CC(C)C(C)(C)CCN

ion formed,atom,deprotonation enthalpy (kJ/mol)
CC(C)C(C)(C)CC[NH-],N,1649

## CC(C)C(C)(C)CCO

ion formed,atom,deprotonation enthalpy (kJ/mol)
CC(C)C(C)(C)CC[O-],O,1562